# Geometry, computed (isolated molecules, Å, at the energy minimum)

## C=C[C@H](CCO)C[C@@H](C=C)OC(F)(F)F, C10H15F3O2

Rotational constants (GHz): 0.825, 0.350, 0.300

30
C=C[C@H](CCO)C[C@@H](C=C)OC(F)(F)F C10H15F3O2
H -1.920 -0.651 0.059
C 2.318 0.455 -0.824
H 0.430 -3.304 -3.017
H -2.928 3.674 1.522
H 0.788 0.759 -2.216
C 1.099 0.235 -1.316
H 1.409 -1.840 -2.992
C -1.133 0.057 -0.211
H 0.553 -1.215 0.131
C 0.813 -2.515 -2.372
C -0.856 0.935 0.995
C -0.344 -1.762 -1.738
H -1.528 0.692 -1.007
F 0.444 -0.486 3.926
C 0.340 0.433 2.981
C -2.043 3.101 1.289
H -2.925 1.229 1.665
F 0.011 1.594 3.556
C 0.094 -0.705 -0.719
H 3.005 1.140 -1.300
H 0.018 1.562 0.814
H 2.654 -0.037 0.081
F 1.558 0.613 2.444
H -1.157 3.649 0.997
O -0.555 0.015 2.083
H 2.184 -2.486 -1.000
O 1.638 -3.159 -1.413
H -1.006 -2.473 -1.240
C -2.038 1.773 1.361
H -0.922 -1.283 -2.536

## CCC(=O)/C=C/[C@H](O)c1ccccc1, C12H14O2

Rotational constants (GHz): 1.554, 0.281, 0.268

28
CCC(=O)/C=C/[C@H](O)c1ccccc1 C12H14O2
H -1.379 2.042 2.974
C 0.586 -2.895 -3.201
C 0.979 -1.624 -2.792
C 0.812 0.547 -0.041
H -1.704 -0.795 -0.906
H -0.944 -4.395 -3.106
H 1.525 0.761 -2.012
H -2.416 -3.050 -1.641
C -0.316 2.241 3.139
O -0.402 1.496 -1.838
O 1.284 0.513 2.738
H 1.929 -1.219 -3.118
C 0.460 1.275 2.274
C 0.576 0.519 -1.517
H -0.144 3.244 2.739
C -1.069 -1.386 -1.552
C 0.045 2.157 4.609
C -0.636 -3.409 -2.789
H -0.145 1.159 4.996
C 0.153 1.323 0.820
H 1.570 -0.129 0.337
H 1.232 -3.478 -3.843
C -1.465 -2.650 -1.965
C 0.157 -0.865 -1.966
H 1.102 2.366 4.758
H -0.605 2.011 0.471
H -0.536 2.872 5.189
H -0.647 1.369 -2.756

## C=CCOC(=O)N(C[C@H](NC)[P@@](C)c1ccccn1)C(F)F, C14H20F2N3O2P

Rotational constants (GHz): 0.356, 0.166, 0.137

42
C=CCOC(=O)N(C[C@H](NC)[P@@](C)c1ccccn1)C(F)F C14H20F2N3O2P
N 1.690 0.109 1.686
H 3.792 -3.511 1.271
C 2.422 1.175 2.242
F 2.219 1.242 3.585
H -4.367 1.949 -2.490
N -2.586 1.145 -1.856
C -1.245 1.187 -1.944
H 3.191 -5.890 1.311
H 1.797 -5.558 0.145
H -2.369 -1.166 -0.629
H -0.111 1.816 0.612
O 3.590 -0.838 0.829
H -1.707 2.024 2.843
H -0.100 -0.935 1.926
C -1.329 3.009 -3.510
C -2.256 2.034 1.902
C 0.237 0.093 1.843
N -1.934 0.849 1.116
H 3.478 1.061 2.035
F 1.982 2.368 1.759
C -0.585 2.103 -2.764
C -0.533 0.806 0.722
O 1.595 -1.882 0.678
H -2.520 0.837 0.290
H -3.318 2.030 2.139
H -1.319 -1.931 -1.836
C -3.290 2.015 -2.584
H -0.958 -2.118 -0.115
C 2.400 -0.872 1.038
H 0.495 2.092 -2.811
C 2.957 -3.889 0.694
H 2.887 -2.396 -0.843
H -3.337 3.639 -3.985
H -0.839 3.728 -4.150
H 1.400 -3.362 -0.672
C -2.713 2.962 -3.421
C 2.223 -2.893 -0.138
H -2.013 2.971 1.384
P -0.228 0.022 -0.942
H 0.011 0.586 2.787
C -1.343 -1.431 -0.868
C 2.631 -5.179 0.722